Computed reaction enthalpies from bond strengths (gas phase, 298.15 K, bond dissociation enthalpies in kcal/mol, machine-learned potential, ±0.5 kcal/mol):

CCCNS(=O)(=O)CO + ammonia, N → methylamine, CN + CCNS(=O)(=O)CO: ΔH 11.1 kcal/mol
  broken: C-C in CCCNS(=O)(=O)CO 90.4, N-H in ammonia, N 107.2
  formed: C-N in methylamine, CN 84.2, C-H in CCNS(=O)(=O)CO 102.3

CCCS(=O)(=O)NCN + hydrogen fluoride, F → CCCS(=O)(=O)NCF + ammonia, N: ΔH 1.7 kcal/mol
  broken: C-N in CCCS(=O)(=O)NCN 85.4, F-H in hydrogen fluoride, F 136.3
  formed: C-F in CCCS(=O)(=O)NCF 112.8, N-H in ammonia, N 107.2

CCNS(=O)(=O)CC#N + hydrogen peroxide, OO → N#CCS(=O)(=O)NCCO + water, O: ΔH -62.8 kcal/mol
  broken: C-H in CCNS(=O)(=O)CC#N 102.4, O-O in hydrogen peroxide, OO 50.1
  formed: C-O in N#CCS(=O)(=O)NCCO 96.7, H-O in water, O 118.6

CCNS(=O)(=O)CC=O + methane, C → CCNS(=O)(=O)CC(C)=O + hydrogen, [H][H]: ΔH 3.4 kcal/mol
  broken: C-H in CCNS(=O)(=O)CC=O 90.5, C-H in methane, C 104.7
  formed: C-C in CCNS(=O)(=O)CC(C)=O 87.7, H-H in hydrogen, [H][H] 104.1